Bond strengths (computed, gas phase, 298.15 K, ±0.03 eV)

O=S(=O)(NC1NC2CCCCC2S1)c1nnon1

{"bond": "N-S", "radicals_formed": "O=[S](=O)c1nnon1 + [NH]C1NC2CCCCC2S1", "bond_dissociation_enthalpy_ev": 3.520}
{"bond": "C-S", "radicals_formed": "O=[S](=O)NC1NC2CCCCC2S1 + [c]1nnon1", "bond_dissociation_enthalpy_ev": 3.846}
{"bond": "C-N", "radicals_formed": "[NH]S(=O)(=O)c1nnon1 + [CH]1NC2CCCCC2S1", "bond_dissociation_enthalpy_ev": 3.956}
{"bond": "C-H", "radicals_formed": "O=S(=O)(N[C]1NC2CCCCC2S1)c1nnon1 + hydrogen atom ([H])", "bond_dissociation_enthalpy_ev": 3.975}
{"bond": "C-H", "radicals_formed": "O=S(=O)(NC1N[C]2CCCCC2S1)c1nnon1 + hydrogen atom ([H])", "bond_dissociation_enthalpy_ev": 4.057}
{"bond": "C-H", "radicals_formed": "O=S(=O)(NC1NC2CCCC[C]2S1)c1nnon1 + hydrogen atom ([H])", "bond_dissociation_enthalpy_ev": 4.093}
{"bond": "N-H", "radicals_formed": "O=S(=O)(NC1[N]C2CCCCC2S1)c1nnon1 + hydrogen atom ([H])", "bond_dissociation_enthalpy_ev": 4.222}
{"bond": "C-H", "radicals_formed": "O=S(=O)(NC1NC2CC[CH]CC2S1)c1nnon1 + hydrogen atom ([H])", "bond_dissociation_enthalpy_ev": 4.312}
{"bond": "C-H", "radicals_formed": "O=S(=O)(NC1NC2CCC[CH]C2S1)c1nnon1 + hydrogen atom ([H])", "bond_dissociation_enthalpy_ev": 4.339}
{"bond": "C-H", "radicals_formed": "O=S(=O)(NC1NC2[CH]CCCC2S1)c1nnon1 + hydrogen atom ([H])", "bond_dissociation_enthalpy_ev": 4.351}
{"bond": "C-H", "radicals_formed": "O=S(=O)(NC1NC2C[CH]CCC2S1)c1nnon1 + hydrogen atom ([H])", "bond_dissociation_enthalpy_ev": 4.412}
{"bond": "N-H", "radicals_formed": "O=S(=O)([N]C1NC2CCCCC2S1)c1nnon1 + hydrogen atom ([H])", "bond_dissociation_enthalpy_ev": 4.518}

O=S(=O)(NC1OCCC2NCCCCC21)c1nnnc2ncoc12

{"bond": "C-S", "radicals_formed": "O=[S](=O)NC1OCCC2NCCCCC21 + [c]1nnnc2ncoc12", "bond_dissociation_enthalpy_ev": 3.335}
{"bond": "N-S", "radicals_formed": "O=[S](=O)c1nnnc2ncoc12 + [NH]C1OCCC2NCCCCC21", "bond_dissociation_enthalpy_ev": 3.484}
{"bond": "C-H", "radicals_formed": "O=S(=O)(NC1OCC[C]2NCCCCC21)c1nnnc2ncoc12 + hydrogen atom ([H])", "bond_dissociation_enthalpy_ev": 3.983}
{"bond": "N-H", "radicals_formed": "O=S(=O)(NC1OCCC2[N]CCCCC21)c1nnnc2ncoc12 + hydrogen atom ([H])", "bond_dissociation_enthalpy_ev": 4.064}
{"bond": "C-H", "radicals_formed": "O=S(=O)(NC1OCCC2N[CH]CCCC21)c1nnnc2ncoc12 + hydrogen atom ([H])", "bond_dissociation_enthalpy_ev": 4.085}
{"bond": "C-H", "radicals_formed": "O=S(=O)(N[C]1OCCC2NCCCCC12)c1nnnc2ncoc12 + hydrogen atom ([H])", "bond_dissociation_enthalpy_ev": 4.102}
{"bond": "C-N", "radicals_formed": "[NH]S(=O)(=O)c1nnnc2ncoc12 + [CH]1OCCC2NCCCCC12", "bond_dissociation_enthalpy_ev": 4.136}
{"bond": "C-H", "radicals_formed": "O=S(=O)(NC1OCCC2NCC[CH]CC21)c1nnnc2ncoc12 + hydrogen atom ([H])", "bond_dissociation_enthalpy_ev": 4.139}
{"bond": "C-H", "radicals_formed": "O=S(=O)(NC1O[CH]CC2NCCCCC21)c1nnnc2ncoc12 + hydrogen atom ([H])", "bond_dissociation_enthalpy_ev": 4.192}
{"bond": "C-H", "radicals_formed": "O=S(=O)(NC1OCCC2NCCC[CH]C21)c1nnnc2ncoc12 + hydrogen atom ([H])", "bond_dissociation_enthalpy_ev": 4.214}
{"bond": "C-H", "radicals_formed": "O=S(=O)(NC1OCCC2NCCCC[C]21)c1nnnc2ncoc12 + hydrogen atom ([H])", "bond_dissociation_enthalpy_ev": 4.249}
{"bond": "C-H", "radicals_formed": "O=S(=O)(NC1OCCC2NC[CH]CCC21)c1nnnc2ncoc12 + hydrogen atom ([H])", "bond_dissociation_enthalpy_ev": 4.265}
{"bond": "C-H", "radicals_formed": "O=S(=O)(NC1OC[CH]C2NCCCCC21)c1nnnc2ncoc12 + hydrogen atom ([H])", "bond_dissociation_enthalpy_ev": 4.377}
{"bond": "N-H", "radicals_formed": "O=S(=O)([N]C1OCCC2NCCCCC21)c1nnnc2ncoc12 + hydrogen atom ([H])", "bond_dissociation_enthalpy_ev": 4.649}
{"bond": "C-H", "radicals_formed": "O=S(=O)(NC1OCCC2NCCCCC21)c1nnnc2n[c]oc12 + hydrogen atom ([H])", "bond_dissociation_enthalpy_ev": 5.173}